One bond to hydrogen stretched or pressed, calculated positions (bohr) and forces (hartree/bohr, ±0.00018). Atoms in the order of the SMILES, hydrogens last

molecule                       bond    relaxed length (bohr)  length (bohr)  force on H, away from its neighbour (hartree/bohr)  energy above the relaxed shape (hartree)
CC(=O)O[C@@H]1CCC=C1OC(F)(F)F  C6–H20  2.052                  2.462          -0.0780                                             0.0196
C=C(C)c1ncccc1CC#N             C8–H20  2.044                  2.453          -0.0813                                             0.0203

CC(=O)O[C@@H]1CCC=C1OC(F)(F)F:

C1: at (5.088, 4.407, -0.200); force (-0.0008, -0.0001, 0.0002)
C2: at (4.367, 1.672, -0.051); force (0.0012, -0.0011, -0.0001)
O3: at (5.815, -0.083, 0.013); force (-0.0005, 0.0010, 0.0004)
O4: at (1.834, 1.404, -0.002); force (-0.0008, 0.0004, 0.0010)
C5: at (0.950, -1.170, 0.193); force (0.0037, 0.0023, -0.0023)
C6: at (0.861, -2.507, -2.366); force (0.0456, 0.0248, -0.0421)
C7: at (-1.865, -2.179, -3.339); force (0.0018, 0.0010, -0.0031)
C8: at (-3.342, -1.560, -0.993); force (0.0009, 0.0003, 0.0010)
C9: at (-1.774, -1.030, 0.903); force (-0.0008, 0.0000, -0.0010)
O10: at (-2.239, -0.286, 3.355); force (0.0001, -0.0003, 0.0000)
C11: at (-4.658, 0.045, 4.089); force (0.0000, 0.0000, 0.0004)
F12: at (-4.624, 0.760, 6.476); force (0.0000, -0.0001, -0.0004)
F13: at (-6.013, -2.070, 3.909); force (0.0001, 0.0003, -0.0001)
F14: at (-5.840, 1.811, 2.742); force (0.0001, -0.0001, 0.0000)
H15: at (7.128, 4.576, -0.215); force (0.0003, -0.0001, 0.0000)
H16: at (4.297, 5.415, 1.408); force (0.0002, 0.0000, -0.0001)
H17: at (4.293, 5.237, -1.905); force (0.0000, 0.0000, -0.0001)
H18: at (2.119, -2.139, 1.578); force (-0.0001, -0.0002, -0.0002)
H19: at (1.256, -4.504, -2.067); force (0.0028, 0.0010, -0.0024)
H20: at (2.580, -1.622, -3.891); force (-0.0540, -0.0286, 0.0485)
H21: at (-2.556, -3.885, -4.263); force (0.0004, 0.0001, 0.0002)
H22: at (-2.018, -0.646, -4.713); force (-0.0003, -0.0003, 0.0005)
H23: at (-5.376, -1.495, -0.918); force (0.0000, -0.0003, -0.0001)

C=C(C)c1ncccc1CC#N:

C1: at (-2.723, 3.204, 1.976); force (0.0005, -0.0007, -0.0008)
C2: at (-0.822, 3.002, 0.325); force (-0.0005, 0.0007, 0.0011)
C3: at (0.770, 5.221, -0.435); force (0.0001, -0.0003, -0.0002)
C4: at (-0.240, 0.572, -0.959); force (0.0003, -0.0007, -0.0015)
N5: at (0.046, 0.756, -3.470); force (0.0000, 0.0003, 0.0001)
C6: at (0.524, -1.329, -4.790); force (-0.0002, 0.0008, 0.0003)
C7: at (0.787, -3.697, -3.695); force (0.0007, -0.0047, 0.0015)
C8: at (0.570, -3.881, -1.092); force (0.0095, -0.0639, 0.0323)
C9: at (0.046, -1.732, 0.330); force (0.0007, -0.0042, 0.0024)
C10: at (-0.162, -1.896, 3.180); force (-0.0004, 0.0002, 0.0010)
C11: at (1.248, -4.029, 4.230); force (-0.0006, 0.0012, -0.0004)
N12: at (2.341, -5.737, 5.040); force (0.0006, -0.0009, 0.0007)
H13: at (-3.925, 1.619, 2.437); force (0.0000, 0.0000, 0.0000)
H14: at (-3.165, 4.996, 2.849); force (-0.0001, 0.0005, 0.0002)
H15: at (0.610, 5.531, -2.461); force (0.0000, 0.0000, 0.0000)
H16: at (0.186, 6.917, 0.567); force (-0.0001, 0.0000, 0.0001)
H17: at (2.760, 4.861, -0.034); force (-0.0001, 0.0000, 0.0001)
H18: at (0.720, -1.086, -6.813); force (0.0000, -0.0003, 0.0004)
H19: at (1.191, -5.338, -4.839); force (-0.0001, 0.0005, -0.0001)
H20: at (0.895, -6.038, 0.030); force (-0.0107, 0.0716, -0.0370)
H21: at (-2.128, -2.110, 3.764); force (0.0004, 0.0000, -0.0002)
H22: at (0.518, -0.161, 4.050); force (0.0000, 0.0000, -0.0001)